Calculated proton affinities of CSC(O)CCc1ccccc1 (gas phase, 298.15 K, machine-learned potential, ±2 kJ/mol)

ion formed: atom | proton affinity (kJ/mol)
- C[SH+]C(O)CCc1ccccc1: S | 871
- CSC([OH2+])CCc1ccccc1: O | 839